# Bond lengths and angles, computed (gas phase, atoms numbered as in the SMILES, hydrogens last)

## CC(C)(C)N1CCC[C@H]2CCC[C@H](S)[C@@H]2C1

bond: length (Å)
C1-C2: 1.529
C2-C3: 1.534
C2-C4: 1.528
C2-N5: 1.481
N5-C6: 1.458
C6-C7: 1.550
C7-C8: 1.526
C8-C9: 1.537
C9-C10: 1.531
C10-C11: 1.524
C11-C12: 1.522
C12-C13: 1.527
C13-S14: 1.827
C13-C15: 1.538
C15-C16: 1.526
C16-N5: 1.460
C15-C9: 1.533

angle: value (degrees)
C1-C2-C3: 109.7
C1-C2-C4: 107.1
C1-C2-N5: 108.6
C3-C2-C4: 108.9
C3-C2-N5: 112.9
C4-C2-N5: 109.4
C2-N5-C6: 114.4
C2-N5-C16: 113.9
C6-N5-C16: 111.3
N5-C6-C7: 112.2
C6-C7-C8: 113.7
C7-C8-C9: 114.3
C8-C9-C10: 110.2
C8-C9-C15: 112.7

## CC(C)(C)N1CCCC[C@H]1C(N)=O

bond: length (Å)
C1-C2: 1.526
C2-C3: 1.535
C2-C4: 1.531
C2-N5: 1.483
N5-C6: 1.464
C6-C7: 1.525
C7-C8: 1.523
C8-C9: 1.523
C9-C10: 1.533
C10-C11: 1.539
C11-N12: 1.352
C11=O13: 1.218
C10-N5: 1.464

angle: value (degrees)
C1-C2-C3: 108.2
C1-C2-C4: 107.3
C1-C2-N5: 110.1
C3-C2-C4: 108.7
C3-C2-N5: 114.8
C4-C2-N5: 107.5
C2-N5-C6: 119.7
C2-N5-C10: 116.0
C6-N5-C10: 110.8
N5-C6-C7: 115.5
C6-C7-C8: 108.9
C7-C8-C9: 110.0
C8-C9-C10: 112.0
C9-C10-C11: 110.1

## CC(C)(C)N1CCN(C#Cc2ccccc2NN)[C@H]1C(F)F

bond: length (Å)
C1-C2: 1.532
C2-C3: 1.525
C2-C4: 1.526
C2-N5: 1.479
N5-C6: 1.470
C6-C7: 1.515
C7-N8: 1.461
N8-C9: 1.344
C9#C10: 1.211
C10-C11: 1.426
C11:C12: 1.395
C12:C13: 1.390
C13:C14: 1.389
C14:C15: 1.391
C15:C16: 1.395
C16-N17: 1.388
N17-N18: 1.407
N8-C19: 1.454
C19-C20: 1.530
C20-F21: 1.353
C20-F22: 1.363
C19-N5: 1.458
C16:C11: 1.414

angle: value (degrees)
C1-C2-C3: 109.6
C1-C2-C4: 109.4
C1-C2-N5: 113.0
C3-C2-C4: 108.2
C3-C2-N5: 107.7
C4-C2-N5: 108.7
C2-N5-C6: 115.4
C2-N5-C19: 115.7
C6-N5-C19: 108.4
N5-C6-C7: 104.0
C6-C7-N8: 100.4
C7-N8-C9: 120.2
C7-N8-C19: 107.9
C9-N8-C19: 121.0

## CC(C)(C)N1CCN[C@H]1SC[C@H]1CCC[C@H]2NCC[C@H]12

bond: length (Å)
C1-C2: 1.527
C2-C3: 1.526
C2-C4: 1.533
C2-N5: 1.478
N5-C6: 1.463
C6-C7: 1.513
C7-N8: 1.459
N8-C9: 1.453
C9-S10: 1.849
S10-C11: 1.811
C11-C12: 1.525
C12-C13: 1.531
C13-C14: 1.529
C14-C15: 1.531
C15-C16: 1.512
C16-N17: 1.457
N17-C18: 1.479
C18-C19: 1.547
C19-C20: 1.528
C9-N5: 1.452
C20-C12: 1.520
C20-C16: 1.520

angle: value (degrees)
C1-C2-C3: 108.2
C1-C2-C4: 109.3
C1-C2-N5: 107.7
C3-C2-C4: 109.1
C3-C2-N5: 109.7
C4-C2-N5: 112.7
C2-N5-C6: 115.7
C2-N5-C9: 117.1
C6-N5-C9: 108.2
N5-C6-C7: 102.9
C6-C7-N8: 100.9
C7-N8-C9: 108.1
N8-C9-S10: 113.8
N8-C9-N5: 105.1

## CC(C)(C)N1CCN[C@H]1SC[C@H]1CCC[C@@H]2NCC[C@H]12

bond: length (Å)
C1-C2: 1.526
C2-C3: 1.526
C2-C4: 1.534
C2-N5: 1.474
N5-C6: 1.466
C6-C7: 1.526
C7-N8: 1.466
N8-C9: 1.453
C9-S10: 1.827
S10-C11: 1.813
C11-C12: 1.526
C12-C13: 1.523
C13-C14: 1.522
C14-C15: 1.522
C15-C16: 1.519
C16-N17: 1.461
N17-C18: 1.464
C18-C19: 1.543
C19-C20: 1.546
C9-N5: 1.463
C20-C12: 1.535
C20-C16: 1.535

angle: value (degrees)
C1-C2-C3: 108.4
C1-C2-C4: 109.6
C1-C2-N5: 108.6
C3-C2-C4: 109.4
C3-C2-N5: 107.9
C4-C2-N5: 112.8
C2-N5-C6: 116.9
C2-N5-C9: 116.8
C6-N5-C9: 107.1
N5-C6-C7: 103.0
C6-C7-N8: 104.0
C7-N8-C9: 102.8
N8-C9-S10: 111.5
N8-C9-N5: 108.4

## CC(C)(C)N1CCN[C@H]1SC[C@H]1CCC[C@@H]2NCC[C@@H]12

bond: length (Å)
C1-C2: 1.532
C2-C3: 1.526
C2-C4: 1.526
C2-N5: 1.473
N5-C6: 1.464
C6-C7: 1.515
C7-N8: 1.459
N8-C9: 1.450
C9-S10: 1.873
S10-C11: 1.812
C11-C12: 1.528
C12-C13: 1.538
C13-C14: 1.531
C14-C15: 1.532
C15-C16: 1.511
C16-N17: 1.461
N17-C18: 1.478
C18-C19: 1.557
C19-C20: 1.530
C9-N5: 1.442
C20-C12: 1.529
C20-C16: 1.528

angle: value (degrees)
C1-C2-C3: 109.8
C1-C2-C4: 109.5
C1-C2-N5: 112.4
C3-C2-C4: 108.3
C3-C2-N5: 108.9
C4-C2-N5: 107.9
C2-N5-C6: 117.2
C2-N5-C9: 117.5
C6-N5-C9: 108.4
N5-C6-C7: 102.5
C6-C7-N8: 100.3
C7-N8-C9: 105.6
N8-C9-S10: 114.0
N8-C9-N5: 105.2